Electron affinities of radicals (computed, gas phase, 298.15 K, ±0.02 eV):

| radical | anion | electron affinity (eV) |
| --- | --- | --- |
| [NH]Nc1cccnc1Cl | [NH-]Nc1cccnc1Cl | 1.035 |
| COc1ccc(C2COC(=O)[C]2N)cc1 | COc1ccc(C2COC(=O)[C-]2N)cc1 | 1.311 |
| COOCC(=O)CC[NH] | COOCC(=O)CC[NH-] | 1.367 |
| COc1ccc(C2COC(=O)C2[NH])cc1 | COc1ccc(C2COC(=O)C2[NH-])cc1 | 1.707 |
| N[N]c1cccnc1Cl | N[N-]c1cccnc1Cl | 1.724 |
| CC(=O)[CH]C1C=C(C(C)(C)C)C1 | CC(=O)[CH-]C1C=C(C(C)(C)C)C1 | 1.766 |
| [CH2]C(=O)CC1C=C(C(C)(C)C)C1 | [CH2-]C(=O)CC1C=C(C(C)(C)C)C1 | 1.892 |
| CS[C]1CC1=O | CS[C-]1CC1=O | 1.945 |
| Cc1ccc(C=C[O])cc1 | Cc1ccc(C=C[O-])cc1 | 2.057 |
| CC(C)(C)[CH]S(=O)(=O)NCF | CC(C)(C)[CH-]S(=O)(=O)NCF | 2.139 |
| COOCC(=O)[CH]CN | COOCC(=O)[CH-]CN | 2.146 |
| O=CC1C[C](F)C(=O)O1 | O=CC1C[C-](F)C(=O)O1 | 2.197 |
| O=C[C]1CC(F)C(=O)O1 | O=C[C-]1CC(F)C(=O)O1 | 2.215 |
| C=C[C](NC(=O)c1ccccc1)C(C)=O | C=C[C-](NC(=O)c1ccccc1)C(C)=O | 2.258 |
| [CH2]C(=O)C(C=C)NC(=O)c1ccccc1 | C=CC(NC(=O)c1ccccc1)C([CH2-])=O | 2.500 |
| NC(=O)c1cccc(C(=O)OCC[O])c1 | NC(=O)c1cccc(C(=O)OCC[O-])c1 | 2.971 |
| [NH]C(=O)c1cccc(C(=O)OCCO)c1 | [NH-]C(=O)c1cccc(C(=O)OCCO)c1 | 3.368 |
| C=CC([N]C(=O)c1ccccc1)C(C)=O | C=CC([N-]C(=O)c1ccccc1)C(C)=O | 3.383 |
| CC(C)(C)CS(=O)(=O)[N]CF | CC(C)(C)CS(=O)(=O)[N-]CF | 3.541 |